Conformers (computed, gas phase, atoms numbered as in the SMILES, hydrogens last, ±0.004 eV):

C=C[C@@H](O/C=C\S)c1ccc(Cl)cc1:

conformer  shape                                                                                        energy above the lowest (eV)
1          C1-C2-C3-O4 -131°; C2-C3-O4-C5 -170°; C3-O4-C5-C6 -156°; C5-C6-S7-H21 -4°; C2-C3-C8-C9 94°   0.000
2          C1-C2-C3-O4 -7°; C2-C3-O4-C5 -75°; C3-O4-C5-C6 162°; C5-C6-S7-H21 6°; C2-C3-C8-C9 128°       0.025
3          C1-C2-C3-O4 122°; C2-C3-O4-C5 -66°; C3-O4-C5-C6 -177°; C5-C6-S7-H21 6°; C2-C3-C8-C9 87°      0.029
4          C1-C2-C3-O4 -2°; C2-C3-O4-C5 -173°; C3-O4-C5-C6 -152°; C5-C6-S7-H21 170°; C2-C3-C8-C9 -81°   0.045
5          C1-C2-C3-O4 124°; C2-C3-O4-C5 -173°; C3-O4-C5-C6 -150°; C5-C6-S7-H21 165°; C2-C3-C8-C9 -88°  0.050

NC[C@@H](Br)CCC(N)=O:

conformer  shape                                                                                                                       energy above the lowest (eV)
1          H10-N1-C2-C3 -55°; N1-C2-C3-Br4 173°; C2-C3-C5-C6 -60°; C3-C5-C6-C7 80°; C5-C6-C7-N8 -151°; hydrogen bond N1-H···O9 2.14 Å  0.000
2          H10-N1-C2-C3 -61°; N1-C2-C3-Br4 -65°; C2-C3-C5-C6 173°; C3-C5-C6-C7 -65°; C5-C6-C7-N8 160°                                  0.024
3          H10-N1-C2-C3 55°; N1-C2-C3-Br4 -63°; C2-C3-C5-C6 65°; C3-C5-C6-C7 -82°; C5-C6-C7-N8 151°; hydrogen bond N1-H···O9 2.18 Å    0.040
4          H10-N1-C2-C3 174°; N1-C2-C3-Br4 65°; C2-C3-C5-C6 175°; C3-C5-C6-C7 -176°; C5-C6-C7-N8 179°                                  0.066
5          H10-N1-C2-C3 -60°; N1-C2-C3-Br4 61°; C2-C3-C5-C6 175°; C3-C5-C6-C7 -176°; C5-C6-C7-N8 -177°                                 0.069